Proton affinities of N#Cc1cscc1C(=O)O, calculated (gas phase, 298.15 K, ±0.5 kcal/mol)

| ion formed | atom | proton affinity (kcal/mol) |
| --- | --- | --- |
| [NH+]#Cc1cscc1C(=O)O | N | 197.3 |
| N#Cc1cscc1C(O)=[OH+] | O | 196.0 |
| N#Cc1cscc1C(=O)[OH2+] | O | 174.7 |